**Computed reaction enthalpies from bond strengths (gas phase, 298.15 K, bond dissociation enthalpies in kJ/mol, ±2 kJ/mol)**

C=CCOC(=O)NCC(=O)OC + water (O) -> COC(=O)CNC(=O)OCO + ethylene (C=C)
Broken: C-C in C=CCOC(=O)NCC(=O)OC 415.1, O-H in water (O) 496.4
Formed: C-O in COC(=O)CNC(=O)OCO 424.0, C-H in ethylene (C=C) 462.1
ΔH = 911.5 - 886.1 = 25.4 kJ/mol

C=CCOC(=O)NCC(C)C + water (O) -> methanol (CO) + C=CCOC(=O)NCCC
Broken: C-C in C=CCOC(=O)NCC(C)C 373.9, O-H in water (O) 496.4
Formed: C-O in methanol (CO) 384.1, C-H in C=CCOC(=O)NCCC 417.0
ΔH = 870.3 - 801.1 = 69.2 kJ/mol

C=CCOC(=O)NCC(F)(F)F + hydrogen peroxide (OO) -> C=CCOC(=O)NCO + OC(F)(F)F
Broken: C-C in C=CCOC(=O)NCC(F)(F)F 390.7, O-O in hydrogen peroxide (OO) 209.5
Formed: C-O in C=CCOC(=O)NCO 391.9, C-O in OC(F)(F)F 479.6
ΔH = 600.2 - 871.5 = -271.3 kJ/mol

C=CCOC(=O)NCC=O + hydrogen bromide (Br) -> C=CCBr + O=CCNC(=O)O
Broken: C-O in C=CCOC(=O)NCC=O 311.9, Br-H in hydrogen bromide (Br) 364.7
Formed: C-Br in C=CCBr 234.9, O-H in O=CCNC(=O)O 463.2
ΔH = 676.6 - 698.1 = -21.5 kJ/mol

C=CCOC(=O)NCCC + hydrogen peroxide (OO) -> CCCNC(=O)O + C=CCOO
Broken: C-O in C=CCOC(=O)NCCC 415.9, O-O in hydrogen peroxide (OO) 209.5
Formed: C-O in CCCNC(=O)O 456.8, O-O in C=CCOO 186.7
ΔH = 625.4 - 643.5 = -18.1 kJ/mol